## Calculated geometry (isolated molecules, Å, at the energy minimum)

27
C8H11ClN2O3SSi
H -1.7813 1.9686 0.0947
Si 0.0845 0.6768 -0.9532
H -0.4914 -0.6899 -2.9644
H 2.4877 1.1792 -0.4991
C 1.5714 1.7732 -0.5935
H -2.2885 1.1922 -1.3967
S -1.2513 3.2589 -1.8747
N -1.5585 -2.1737 -0.3183
H 1.2806 1.9843 1.2928
C 0.9665 -0.8216 2.6782
H 1.1962 -0.9108 -2.4856
H 0.7008 0.5667 -3.3051
C 0.3243 -2.0451 2.8465
H 1.7265 2.4446 -1.4395
C -1.4673 1.7247 -0.9192
C -0.6320 -1.7120 0.7205
O -1.9574 -1.3360 -1.1161
O -1.8844 -3.3486 -0.3134
C 0.3882 -0.1829 -2.5761
C 0.0548 -0.5092 0.5561
H -0.3067 3.7873 -1.0870
H 1.5996 -0.4296 3.4632
Cl 0.5556 -2.9468 4.2914
C -0.5029 -2.5125 1.8440
H -1.0346 -3.4481 1.9227
O 1.3742 2.6013 0.5581
N 0.8455 -0.0908 1.5736

Structure: C[Si@@](CO)(CS)c1ncc(Cl)cc1[N+](=O)[O-]

47
C11H24BF3O5SSi2
C -1.8559 -0.8095 -4.0149
H -0.1808 -2.6578 -4.9785
H 0.4800 -1.8868 4.5106
H -2.7457 -0.2883 -3.6924
B 0.1969 -2.1702 -3.1125
H 1.5339 -0.1685 -1.2065
H 3.7098 1.0576 0.6133
H 1.4246 -3.3490 -2.1926
F -3.2508 1.3857 2.5894
H -1.7510 2.0960 -2.3096
O 0.3409 -2.9490 -4.2309
C -2.0577 1.3955 -1.5310
H -2.5173 -1.7190 -0.5944
H 1.5178 -1.5066 1.2707
H -0.1107 3.0466 1.1309
O -1.2150 1.4503 1.8853
H -0.9116 -2.1113 0.0151
H -1.8680 -0.8209 0.7762
C 1.5377 -1.9977 4.2896
C 0.8068 0.5789 -0.8687
Si 1.2642 0.9621 0.8874
O 3.4697 -0.8044 3.0342
H 0.9997 1.4796 -1.4644
H -2.0950 1.9442 -0.5894
Si -0.8875 -0.0558 -1.3734
C 2.9489 1.7360 0.9987
C -1.6056 -1.2915 -0.1715
H 2.1215 -1.9864 5.2072
C -0.6899 -0.8930 -3.0313
H 1.7361 -2.9052 3.7262
C 0.0498 2.1435 1.7240
H 0.1093 -0.8298 2.1256
O 1.6893 0.5819 4.0656
H -3.0747 1.0692 -1.7536
C -0.6386 -0.0010 -4.2771
C 1.1557 -0.6655 1.8627
F -1.8299 2.5378 3.7294
H -2.0582 -1.6661 -4.6447
H 0.4308 2.4230 2.7066
H 0.0177 -0.3015 -5.0826
S 2.0846 -0.6031 3.3518
H 3.2094 1.9751 2.0292
O 0.9103 -2.5585 -2.0102
C -2.1735 2.1513 2.4998
H 2.9797 2.6527 0.4070
H -0.6998 1.0685 -4.1339
F -2.5081 3.2610 1.8274

Structure: C[Si](C)(C[Si@@](C)(COC(F)(F)F)CS(C)(=O)=O)C1(B(O)O)CC1